Reaction energies (calculated, isolated molecules, 298.15 K, from a machine-learned potential, ±0.7 kcal/mol)

{"reaction": "O=[N+]([O-])N1CCC(S)CC1 + chlorine (ClCl) -> O=[N+]([O-])N1CCC(S)C(Cl)C1 + hydrogen chloride (Cl)", "type": "chlorination of a saturated carbon", "delta_h_kcal_per_mol": -30.0, "gibbs_energy_of_reaction_kcal_per_mol": -29.0}
{"reaction": "O=[N+]([O-])N1CCC(S)CC1 + chlorine (ClCl) -> O=[N+]([O-])N1CCC(S)(Cl)CC1 + hydrogen chloride (Cl)", "type": "chlorination of a saturated carbon", "delta_h_kcal_per_mol": -29.6, "gibbs_energy_of_reaction_kcal_per_mol": -28.6}
{"reaction": "COCCC(C(=O)O)C(F)(F)F + methane (C) -> COCCC(C)C(F)(F)F + formic acid (O=CO)", "type": "exchange of groups with methane", "delta_h_kcal_per_mol": 4.7, "gibbs_energy_of_reaction_kcal_per_mol": 2.9}
{"reaction": "COCCC(C(=O)O)C(F)(F)F -> COCCCC(F)(F)F + carbon dioxide (O=C=O)", "type": "loss of carbon dioxide", "delta_h_kcal_per_mol": -10.8, "gibbs_energy_of_reaction_kcal_per_mol": -21.8}
{"reaction": "COCCC(C(=O)O)C(F)(F)F + methane (C) -> CC(F)(F)F + COCCCC(=O)O", "type": "exchange of groups with methane", "delta_h_kcal_per_mol": -2.1, "gibbs_energy_of_reaction_kcal_per_mol": -4.2}
{"reaction": "COCCC(C(=O)O)C(F)(F)F + chlorine (ClCl) -> COCCC(Cl)(C(=O)O)C(F)(F)F + hydrogen chloride (Cl)", "type": "chlorination of a saturated carbon", "delta_h_kcal_per_mol": -21.5, "gibbs_energy_of_reaction_kcal_per_mol": -20.1}
{"reaction": "CC(=CCC(=O)O)CO + hydrogen bromide (Br) -> CC(Br)(CO)CCC(=O)O", "type": "addition of hydrogen bromide to the C=C bond", "delta_h_kcal_per_mol": -17.8, "gibbs_energy_of_reaction_kcal_per_mol": -6.0}
{"reaction": "CC(=CCC(=O)O)CO + hydrogen bromide (Br) -> CC(CO)C(Br)CC(=O)O", "type": "addition of hydrogen bromide to the C=C bond", "delta_h_kcal_per_mol": -15.7, "gibbs_energy_of_reaction_kcal_per_mol": -4.4}
{"reaction": "CC(=CCC(=O)O)CO -> CC=C(C)CO + carbon dioxide (O=C=O)", "type": "loss of carbon dioxide", "delta_h_kcal_per_mol": -6.0, "gibbs_energy_of_reaction_kcal_per_mol": -17.9}
{"reaction": "CC(=CCC(=O)O)CO + hydrogen chloride (Cl) -> CC(Cl)(CO)CCC(=O)O", "type": "addition of hydrogen chloride to the C=C bond", "delta_h_kcal_per_mol": -19.5, "gibbs_energy_of_reaction_kcal_per_mol": -7.8}
{"reaction": "CCc1cnccc1O + chlorine (ClCl) -> CCc1cnc(Cl)cc1O + hydrogen chloride (Cl)", "type": "chlorination of the aromatic ring", "delta_h_kcal_per_mol": -30.9, "gibbs_energy_of_reaction_kcal_per_mol": -30.4}
{"reaction": "CCc1cnccc1O + nitric acid (O[N+](=O)[O-]) -> CCc1c(O)ccnc1[N+](=O)[O-] + water (O)", "type": "nitration of the aromatic ring with nitric acid", "delta_h_kcal_per_mol": -27.5, "gibbs_energy_of_reaction_kcal_per_mol": -25.9}
{"reaction": "CCc1cnccc1O + chlorine (ClCl) -> CCc1c(O)ccnc1Cl + hydrogen chloride (Cl)", "type": "chlorination of the aromatic ring", "delta_h_kcal_per_mol": -30.8, "gibbs_energy_of_reaction_kcal_per_mol": -30.2}
{"reaction": "CCc1cnccc1O + chlorine (ClCl) -> Oc1ccncc1CCCl + hydrogen chloride (Cl)", "type": "chlorination of a saturated carbon", "delta_h_kcal_per_mol": -29.0, "gibbs_energy_of_reaction_kcal_per_mol": -28.0}
{"reaction": "C=Cc1cc(C=C)nc(C=C)n1 + hydrogen chloride (Cl) -> C=Cc1cc(C=C)nc(C(C)Cl)n1", "type": "addition of hydrogen chloride to the C=C bond", "delta_h_kcal_per_mol": -13.5, "gibbs_energy_of_reaction_kcal_per_mol": -2.7}
{"reaction": "C=Cc1cc(C=C)nc(C=C)n1 + hydrogen ([H][H]) -> C=Cc1cc(CC)nc(C=C)n1", "type": "hydrogenation of the C=C bond", "delta_h_kcal_per_mol": -28.8, "gibbs_energy_of_reaction_kcal_per_mol": -20.3}
{"reaction": "C=Cc1cc(C=C)nc(C=C)n1 + hydrogen bromide (Br) -> C=Cc1cc(C=C)nc(C(C)Br)n1", "type": "addition of hydrogen bromide to the C=C bond", "delta_h_kcal_per_mol": -16.0, "gibbs_energy_of_reaction_kcal_per_mol": -5.1}
{"reaction": "C=Cc1cc(C=C)nc(C=C)n1 + bromine (BrBr) -> C=Cc1cc(C(Br)CBr)nc(C=C)n1", "type": "addition of bromine to the C=C bond", "delta_h_kcal_per_mol": -25.6, "gibbs_energy_of_reaction_kcal_per_mol": -14.0}
{"reaction": "O=C1CCC(c2ccc(C(F)(F)F)cc2)N1 + chlorine (ClCl) -> O=C1CC(Cl)C(c2ccc(C(F)(F)F)cc2)N1 + hydrogen chloride (Cl)", "type": "chlorination of a saturated carbon", "delta_h_kcal_per_mol": -29.1, "gibbs_energy_of_reaction_kcal_per_mol": -28.3}
{"reaction": "O=C1CCC(c2ccc(C(F)(F)F)cc2)N1 + nitric acid (O[N+](=O)[O-]) -> O=C1CCC(c2ccc(C(F)(F)F)c([N+](=O)[O-])c2)N1 + water (O)", "type": "nitration of the aromatic ring with nitric acid", "delta_h_kcal_per_mol": -21.6, "gibbs_energy_of_reaction_kcal_per_mol": -19.8}
{"reaction": "O=C1CCC(c2ccc(C(F)(F)F)cc2)N1 + methane (C) -> Cc1ccc(C2CCC(=O)N2)cc1 + fluoroform (FC(F)F)", "type": "exchange of groups with methane", "delta_h_kcal_per_mol": 5.0, "gibbs_energy_of_reaction_kcal_per_mol": 2.4}
{"reaction": "O=C1CCC(c2ccc(C(F)(F)F)cc2)N1 + chlorine (ClCl) -> O=C1CCC(c2ccc(C(F)(F)F)c(Cl)c2)N1 + hydrogen chloride (Cl)", "type": "chlorination of the aromatic ring", "delta_h_kcal_per_mol": -26.0, "gibbs_energy_of_reaction_kcal_per_mol": -25.1}
{"reaction": "O=NCCCc1ccccc1 + nitric acid (O[N+](=O)[O-]) -> O=NCCCc1cccc([N+](=O)[O-])c1 + water (O)", "type": "nitration of the aromatic ring with nitric acid", "delta_h_kcal_per_mol": -30.8, "gibbs_energy_of_reaction_kcal_per_mol": -29.1}
{"reaction": "O=NCCCc1ccccc1 + chlorine (ClCl) -> O=NCC(Cl)Cc1ccccc1 + hydrogen chloride (Cl)", "type": "chlorination of a saturated carbon", "delta_h_kcal_per_mol": -29.8, "gibbs_energy_of_reaction_kcal_per_mol": -29.3}
{"reaction": "O=NCCCc1ccccc1 + chlorine (ClCl) -> O=NCCC(Cl)c1ccccc1 + hydrogen chloride (Cl)", "type": "chlorination of a saturated carbon", "delta_h_kcal_per_mol": -29.4, "gibbs_energy_of_reaction_kcal_per_mol": -28.7}
{"reaction": "O=NCCCc1ccccc1 + methane (C) -> CCN=O + ethylbenzene (CCc1ccccc1)", "type": "exchange of groups with methane", "delta_h_kcal_per_mol": 2.6, "gibbs_energy_of_reaction_kcal_per_mol": 0.3}
{"reaction": "CP(C)c1cccc2c1CC(O)S2 + chlorine (ClCl) -> CP(C)c1cc(Cl)cc2c1CC(O)S2 + hydrogen chloride (Cl)", "type": "chlorination of the aromatic ring", "delta_h_kcal_per_mol": -29.1, "gibbs_energy_of_reaction_kcal_per_mol": -28.9}
{"reaction": "CP(C)c1cccc2c1CC(O)S2 + chlorine (ClCl) -> CP(C)c1cccc2c1CC(O)(Cl)S2 + hydrogen chloride (Cl)", "type": "chlorination of a saturated carbon", "delta_h_kcal_per_mol": -30.0, "gibbs_energy_of_reaction_kcal_per_mol": -29.5}
{"reaction": "CP(C)c1cccc2c1CC(O)S2 + nitric acid (O[N+](=O)[O-]) -> CP(C)c1cc([N+](=O)[O-])cc2c1CC(O)S2 + water (O)", "type": "nitration of the aromatic ring with nitric acid", "delta_h_kcal_per_mol": -31.0, "gibbs_energy_of_reaction_kcal_per_mol": -29.6}
{"reaction": "CP(C)c1cccc2c1CC(O)S2 + nitric acid (O[N+](=O)[O-]) -> CP(C)c1ccc([N+](=O)[O-])c2c1CC(O)S2 + water (O)", "type": "nitration of the aromatic ring with nitric acid", "delta_h_kcal_per_mol": -29.8, "gibbs_energy_of_reaction_kcal_per_mol": -28.4}